Calculated isomers (gas phase, 298.15 K)

C5H6N2O (±1.5 kJ/mol):

isomer: relative enthalpy (kJ/mol)
Nc1cnccc1O: 0.0
CC(=O)c1cc[nH]n1: 41.1
OCc1cncnc1: 49.0
C[C@H]1NC(=O)[C@H]1C#N: 51.6
CC(=O)/C=N/CC#N: 106.2
C=Cc1cc(N)no1: 169.9
N#CC/C=C/C=N/O: 225.0
C1Cc2nonc2C1: 238.4

C7H11FOS (±0.8 kJ/mol):

C=C[C@H](OC)S/C=C\CF: 0.0
C=C[C@H](OC)S/C=C/CF: 0.2

C5H11BrN2 (±0.8 kJ/mol):

N[C@H]1CC[C@@H](Br)CN1: 0.0
N[C@H]1CC[C@H](Br)CN1: 0.6

C15H14O (±3 kJ/mol):

O[C@H](/C=C/c1ccccc1)c1ccccc1: 0.0
Cc1ccc(/C=C/C=C/c2ccco2)cc1: 61.1
Cc1ccc(C=C=CCc2ccco2)cc1: 145.0
CC#C/C=C/C=C/C=C\Oc1ccccc1: 255.1
C#C/C=C/C=C/C=C/c1ccc(OC)cc1: 264.7
C#CC/C=C/C=C/C=C\Oc1ccccc1: 285.3